# Effects of one substituent, computed (isolated molecules, 298.15 K, ±2 kJ/mol)

## Bond dissociation enthalpy

{"substituent": "ethynyl", "molecule": "C#CCOc1cccc(C2CC2)c1", "product": "C#C[CH2] + [O]c1cccc(C2CC2)c1", "bond_dissociation_enthalpy_kj_per_mol": 219}
{"substituent": "phenyl", "molecule": "c1ccc(COc2cccc(C3CC3)c2)cc1", "product": "[CH2]c1ccccc1 + [O]c1cccc(C2CC2)c1", "bond_dissociation_enthalpy_kj_per_mol": 229}
{"substituent": "cyano", "molecule": "N#CCOc1cccc(C2CC2)c1", "product": "[CH2]C#N + [O]c1cccc(C2CC2)c1", "bond_dissociation_enthalpy_kj_per_mol": 229}
{"substituent": "methylthio", "molecule": "CSCOc1cccc(C2CC2)c1", "product": "[CH2]SC + [O]c1cccc(C2CC2)c1", "bond_dissociation_enthalpy_kj_per_mol": 247}
{"substituent": "mercapto", "molecule": "SCOc1cccc(C2CC2)c1", "product": "[CH2]S + [O]c1cccc(C2CC2)c1", "bond_dissociation_enthalpy_kj_per_mol": 247}
{"substituent": "acetyl", "molecule": "CC(=O)COc1cccc(C2CC2)c1", "product": "[CH2]C(C)=O + [O]c1cccc(C2CC2)c1", "bond_dissociation_enthalpy_kj_per_mol": 250}
{"substituent": "methoxycarbonyl", "molecule": "COC(=O)COc1cccc(C2CC2)c1", "product": "[CH2]C(=O)OC + [O]c1cccc(C2CC2)c1", "bond_dissociation_enthalpy_kj_per_mol": 250}
{"substituent": "amino", "molecule": "NCOc1cccc(C2CC2)c1", "product": "[CH2]N + [O]c1cccc(C2CC2)c1", "bond_dissociation_enthalpy_kj_per_mol": 267}
{"substituent": "cyclopropyl", "molecule": "c1cc(OCC2CC2)cc(C2CC2)c1", "product": "[O]c1cccc(C2CC2)c1 + [CH2]C1CC1", "bond_dissociation_enthalpy_kj_per_mol": 269}
{"substituent": "H", "molecule": "COc1cccc(C2CC2)c1", "product": "[CH3] + [O]c1cccc(C2CC2)c1", "bond_dissociation_enthalpy_kj_per_mol": 271}
{"substituent": "trifluoromethyl", "molecule": "FC(F)(F)COc1cccc(C2CC2)c1", "product": "[CH2]C(F)(F)F + [O]c1cccc(C2CC2)c1", "bond_dissociation_enthalpy_kj_per_mol": 273}
{"substituent": "chloro", "molecule": "ClCOc1cccc(C2CC2)c1", "product": "[CH2]Cl + [O]c1cccc(C2CC2)c1", "bond_dissociation_enthalpy_kj_per_mol": 274}
{"substituent": "bromo", "molecule": "BrCOc1cccc(C2CC2)c1", "product": "[CH2]Br + [O]c1cccc(C2CC2)c1", "bond_dissociation_enthalpy_kj_per_mol": 277}
{"substituent": "methylsulfonyl", "molecule": "CS(=O)(=O)COc1cccc(C2CC2)c1", "product": "[CH2]S(C)(=O)=O + [O]c1cccc(C2CC2)c1", "bond_dissociation_enthalpy_kj_per_mol": 277}
{"substituent": "methyl", "molecule": "CCOc1cccc(C2CC2)c1", "product": "[CH2]C + [O]c1cccc(C2CC2)c1", "bond_dissociation_enthalpy_kj_per_mol": 280}
{"substituent": "ethyl", "molecule": "CCCOc1cccc(C2CC2)c1", "product": "[CH2]CC + [O]c1cccc(C2CC2)c1", "bond_dissociation_enthalpy_kj_per_mol": 281}
{"substituent": "isopropyl", "molecule": "CC(C)COc1cccc(C2CC2)c1", "product": "[CH2]C(C)C + [O]c1cccc(C2CC2)c1", "bond_dissociation_enthalpy_kj_per_mol": 283}
{"substituent": "aminomethyl", "molecule": "NCCOc1cccc(C2CC2)c1", "product": "[CH2]CN + [O]c1cccc(C2CC2)c1", "bond_dissociation_enthalpy_kj_per_mol": 285}
{"substituent": "tert-butyl", "molecule": "CC(C)(C)COc1cccc(C2CC2)c1", "product": "[CH2]C(C)(C)C + [O]c1cccc(C2CC2)c1", "bond_dissociation_enthalpy_kj_per_mol": 286}
{"substituent": "fluoro", "molecule": "FCOc1cccc(C2CC2)c1", "product": "[CH2]F + [O]c1cccc(C2CC2)c1", "bond_dissociation_enthalpy_kj_per_mol": 307}

{"substituent": "fluoro", "molecule": "FN1CCNCC1", "product": "FN1C[CH]NCC1 + [H]", "bond_dissociation_enthalpy_kj_per_mol": 384}
{"substituent": "H", "molecule": "C1CNCCN1", "product": "[CH]1CNCCN1 + [H]", "bond_dissociation_enthalpy_kj_per_mol": 387}
{"substituent": "ethynyl", "molecule": "C#CN1CCNCC1", "product": "C#CN1C[CH]NCC1 + [H]", "bond_dissociation_enthalpy_kj_per_mol": 388}
{"substituent": "amino", "molecule": "NN1CCNCC1", "product": "NN1C[CH]NCC1 + [H]", "bond_dissociation_enthalpy_kj_per_mol": 388}
{"substituent": "carbamoyl", "molecule": "NC(=O)N1CCNCC1", "product": "NC(=O)N1C[CH]NCC1 + [H]", "bond_dissociation_enthalpy_kj_per_mol": 388}
{"substituent": "methoxy", "molecule": "CON1CCNCC1", "product": "CON1C[CH]NCC1 + [H]", "bond_dissociation_enthalpy_kj_per_mol": 389}
{"substituent": "hydroxymethyl", "molecule": "OCN1CCNCC1", "product": "OCN1C[CH]NCC1 + [H]", "bond_dissociation_enthalpy_kj_per_mol": 389}
{"substituent": "cyano", "molecule": "N#CN1CCNCC1", "product": "N#CN1C[CH]NCC1 + [H]", "bond_dissociation_enthalpy_kj_per_mol": 389}
{"substituent": "tert-butyl", "molecule": "CC(C)(C)N1CCNCC1", "product": "CC(C)(C)N1C[CH]NCC1 + [H]", "bond_dissociation_enthalpy_kj_per_mol": 389}
{"substituent": "aminomethyl", "molecule": "NCN1CCNCC1", "product": "NCN1C[CH]NCC1 + [H]", "bond_dissociation_enthalpy_kj_per_mol": 389}
{"substituent": "methoxycarbonyl", "molecule": "COC(=O)N1CCNCC1", "product": "COC(=O)N1C[CH]NCC1 + [H]", "bond_dissociation_enthalpy_kj_per_mol": 389}
{"substituent": "isopropyl", "molecule": "CC(C)N1CCNCC1", "product": "CC(C)N1C[CH]NCC1 + [H]", "bond_dissociation_enthalpy_kj_per_mol": 390}
{"substituent": "carboxy", "molecule": "O=C(O)N1CCNCC1", "product": "O=C(O)N1C[CH]NCC1 + [H]", "bond_dissociation_enthalpy_kj_per_mol": 390}
{"substituent": "nitro", "molecule": "O=[N+]([O-])N1CCNCC1", "product": "O=[N+]([O-])N1C[CH]NCC1 + [H]", "bond_dissociation_enthalpy_kj_per_mol": 390}
{"substituent": "acetamido", "molecule": "CC(=O)NN1CCNCC1", "product": "CC(=O)NN1C[CH]NCC1 + [H]", "bond_dissociation_enthalpy_kj_per_mol": 390}
{"substituent": "dimethylamino", "molecule": "CN(C)N1CCNCC1", "product": "CN(C)N1C[CH]NCC1 + [H]", "bond_dissociation_enthalpy_kj_per_mol": 390}
{"substituent": "trifluoromethyl", "molecule": "FC(F)(F)N1CCNCC1", "product": "FC(F)(F)N1C[CH]NCC1 + [H]", "bond_dissociation_enthalpy_kj_per_mol": 390}
{"substituent": "formyl", "molecule": "O=CN1CCNCC1", "product": "O=CN1C[CH]NCC1 + [H]", "bond_dissociation_enthalpy_kj_per_mol": 391}
{"substituent": "methylsulfonyl", "molecule": "CS(=O)(=O)N1CCNCC1", "product": "CS(=O)(=O)N1C[CH]NCC1 + [H]", "bond_dissociation_enthalpy_kj_per_mol": 391}
{"substituent": "chloro", "molecule": "ClN1CCNCC1", "product": "ClN1C[CH]NCC1 + [H]", "bond_dissociation_enthalpy_kj_per_mol": 392}

## Deprotonation enthalpy

{"substituent": "carbamoyl", "molecule": "CS(=O)(=O)CNC(=O)OCC(N)=O", "product": "CS(=O)(=O)[CH-]NC(=O)OCC(N)=O", "deprotonation_enthalpy_kj_per_mol": 1456}
{"substituent": "carboxy", "molecule": "CS(=O)(=O)CNC(=O)OCC(=O)O", "product": "CS(=O)(=O)[CH-]NC(=O)OCC(=O)O", "deprotonation_enthalpy_kj_per_mol": 1462}
{"substituent": "acetamido", "molecule": "CC(=O)NCOC(=O)NCS(C)(=O)=O", "product": "CC(=O)NCOC(=O)N[CH-]S(C)(=O)=O", "deprotonation_enthalpy_kj_per_mol": 1483}
{"substituent": "cyano", "molecule": "CS(=O)(=O)CNC(=O)OCC#N", "product": "CS(=O)(=O)[CH-]NC(=O)OCC#N", "deprotonation_enthalpy_kj_per_mol": 1487}
{"substituent": "chloro", "molecule": "CS(=O)(=O)CNC(=O)OCCl", "product": "CS(=O)(=O)[CH-]NC(=O)OCCl", "deprotonation_enthalpy_kj_per_mol": 1489}
{"substituent": "trifluoromethyl", "molecule": "CS(=O)(=O)CNC(=O)OCC(F)(F)F", "product": "CS(=O)(=O)[CH-]NC(=O)OCC(F)(F)F", "deprotonation_enthalpy_kj_per_mol": 1491}
{"substituent": "fluoro", "molecule": "CS(=O)(=O)CNC(=O)OCF", "product": "CS(=O)(=O)[CH-]NC(=O)OCF", "deprotonation_enthalpy_kj_per_mol": 1494}
{"substituent": "hydroxy", "molecule": "CS(=O)(=O)CNC(=O)OCO", "product": "CS(=O)(=O)[CH-]NC(=O)OCO", "deprotonation_enthalpy_kj_per_mol": 1494}
{"substituent": "hydroxymethyl", "molecule": "CS(=O)(=O)CNC(=O)OCCO", "product": "CS(=O)(=O)[CH-]NC(=O)OCCO", "deprotonation_enthalpy_kj_per_mol": 1495}
{"substituent": "acetyl", "molecule": "CC(=O)COC(=O)NCS(C)(=O)=O", "product": "CC(=O)COC(=O)N[CH-]S(C)(=O)=O", "deprotonation_enthalpy_kj_per_mol": 1499}
{"substituent": "aminomethyl", "molecule": "CS(=O)(=O)CNC(=O)OCCN", "product": "CS(=O)(=O)[CH-]NC(=O)OCCN", "deprotonation_enthalpy_kj_per_mol": 1499}
{"substituent": "ethynyl", "molecule": "C#CCOC(=O)NCS(C)(=O)=O", "product": "C#CCOC(=O)N[CH-]S(C)(=O)=O", "deprotonation_enthalpy_kj_per_mol": 1504}
{"substituent": "methylthio", "molecule": "CSCOC(=O)NCS(C)(=O)=O", "product": "CSCOC(=O)N[CH-]S(C)(=O)=O", "deprotonation_enthalpy_kj_per_mol": 1507}
{"substituent": "vinyl", "molecule": "C=CCOC(=O)NCS(C)(=O)=O", "product": "C=CCOC(=O)N[CH-]S(C)(=O)=O", "deprotonation_enthalpy_kj_per_mol": 1509}
{"substituent": "acetoxy", "molecule": "CC(=O)OCOC(=O)NCS(C)(=O)=O", "product": "CC(=O)OCOC(=O)N[CH-]S(C)(=O)=O", "deprotonation_enthalpy_kj_per_mol": 1509}
{"substituent": "tert-butyl", "molecule": "CC(C)(C)COC(=O)NCS(C)(=O)=O", "product": "CC(C)(C)COC(=O)N[CH-]S(C)(=O)=O", "deprotonation_enthalpy_kj_per_mol": 1509}
{"substituent": "phenyl", "molecule": "CS(=O)(=O)CNC(=O)OCc1ccccc1", "product": "CS(=O)(=O)[CH-]NC(=O)OCc1ccccc1", "deprotonation_enthalpy_kj_per_mol": 1511}
{"substituent": "ethyl", "molecule": "CCCOC(=O)NCS(C)(=O)=O", "product": "CCCOC(=O)N[CH-]S(C)(=O)=O", "deprotonation_enthalpy_kj_per_mol": 1511}
{"substituent": "H", "molecule": "COC(=O)NCS(C)(=O)=O", "product": "COC(=O)N[CH-]S(C)(=O)=O", "deprotonation_enthalpy_kj_per_mol": 1512}
{"substituent": "methyl", "molecule": "CCOC(=O)NCS(C)(=O)=O", "product": "CCOC(=O)N[CH-]S(C)(=O)=O", "deprotonation_enthalpy_kj_per_mol": 1513}